## Bond lengths and angles, computed (isolated molecules, atoms numbered as in the SMILES, hydrogens last)

### CN(/C=C\N)CCF

bond	length (Å)
C1-N2	1.455
N2-C3	1.426
C3=C4	1.339
C4-N5	1.386
N2-C6	1.459
C6-C7	1.506
C7-F8	1.391
C1-H9	1.100
C1-H10	1.087
C1-H11	1.089
C3-H12	1.088
C4-H13	1.081
N5-H14	1.010
N5-H15	1.005
C6-H16	1.102
C6-H17	1.091
C7-H18	1.089
C7-H19	1.089

angle	value (degrees)
C1-N2-C3	110.6
C1-N2-C6	110.7
C3-N2-C6	112.6
N2-C3-C4	121.3
C3-C4-N5	124.4
N2-C6-C7	112.4
C6-C7-F8	109.7

### C1CNCN[C@H]2OCNC[C@@H]2C1

bond	length (Å)
C1-C2	1.522
C2-N3	1.460
N3-C4	1.456
C4-N5	1.464
N5-C6	1.456
C6-O7	1.417
O7-C8	1.423
C8-N9	1.437
N9-C10	1.472
C10-C11	1.524
C11-C12	1.534
C12-C1	1.536
C11-C6	1.533
C1-H13	1.091
C1-H14	1.093
C2-H15	1.090
C2-H16	1.095
N3-H17	1.011
C4-H18	1.093
C4-H19	1.089
N5-H20	1.010
C6-H21	1.102
C8-H22	1.090
C8-H23	1.086
N9-H24	1.009
C10-H25	1.096
C10-H26	1.091
C11-H27	1.092
C12-H28	1.091
C12-H29	1.093

angle	value (degrees)
C2-C1-C12	117.5
C1-C2-N3	114.8
C2-N3-C4	115.6
N3-C4-N5	115.7
C4-N5-C6	114.4
N5-C6-O7	107.7
N5-C6-C11	113.2
O7-C6-C11	112.5
C6-O7-C8	112.8
O7-C8-N9	113.0
C8-N9-C10	112.1
N9-C10-C11	110.7
C10-C11-C12	111.1
C10-C11-C6	107.9

### C#CCc1cc(C#C)[nH]n1

bond	length (Å)
C1#C2	1.205
C2-C3	1.461
C3-C4	1.500
C4:C5	1.406
C5:C6	1.382
C6-C7	1.417
C7#C8	1.207
C6:N9	1.357
N9:N10	1.339
N10:C4	1.331
C1-H11	1.061
C3-H12	1.089
C3-H13	1.091
C5-H14	1.074
C8-H15	1.062
N9-H16	1.003

angle	value (degrees)
C1-C2-C3	179.1
C2-C3-C4	112.7
C3-C4-C5	128.8
C3-C4-N10	119.6
C5-C4-N10	111.6
C4-C5-C6	104.7
C5-C6-C7	131.9
C5-C6-N9	106.0
C7-C6-N9	122.1
C6-C7-C8	179.5
C6-N9-N10	113.1
N9-N10-C4	104.6

### CC[C@H]1CC[C@H]1CC

bond	length (Å)
C1-C2	1.523
C2-C3	1.513
C3-C4	1.543
C4-C5	1.544
C5-C6	1.550
C6-C7	1.520
C7-C8	1.523
C6-C3	1.558
C1-H9	1.089
C1-H10	1.090
C1-H11	1.090
C2-H12	1.093
C2-H13	1.092
C3-H14	1.094
C4-H15	1.088
C4-H16	1.090
C5-H17	1.089
C5-H18	1.089
C6-H19	1.092
C7-H20	1.094
C7-H21	1.092
C8-H22	1.091
C8-H23	1.090
C8-H24	1.089

angle	value (degrees)
C1-C2-C3	112.3
C2-C3-C4	119.8
C2-C3-C6	120.4
C4-C3-C6	88.5
C3-C4-C5	88.4
C4-C5-C6	88.8
C5-C6-C7	112.8
C5-C6-C3	87.6
C7-C6-C3	115.1
C6-C7-C8	112.0

### C[S@](=O)/C=C/Cc1ccncc1

bond	length (Å)
C1-S2	1.799
S2=O3	1.481
S2-C4	1.775
C4=C5	1.330
C5-C6	1.504
C6-C7	1.500
C7:C8	1.391
C8:C9	1.390
C9:N10	1.335
N10:C11	1.335
C11:C12	1.389
C12:C7	1.392
C1-H13	1.087
C1-H14	1.088
C1-H15	1.089
C4-H16	1.083
C5-H17	1.085
C6-H18	1.093
C6-H19	1.092
C8-H20	1.082
C9-H21	1.082
C11-H22	1.082
C12-H23	1.082

angle	value (degrees)
C1-S2-O3	106.9
C1-S2-C4	95.7
O3-S2-C4	107.4
S2-C4-C5	119.0
C4-C5-C6	125.4
C5-C6-C7	113.9
C6-C7-C8	121.5
C6-C7-C12	121.3
C8-C7-C12	117.2
C7-C8-C9	119.3
C8-C9-N10	123.8
C9-N10-C11	116.6
N10-C11-C12	123.8
C11-C12-C7	119.3

### NC[C@H](O)C(=O)CBr

bond	length (Å)
N1-C2	1.458
C2-C3	1.519
C3-O4	1.406
C3-C5	1.522
C5=O6	1.211
C5-C7	1.507
C7-Br8	1.943
N1-H9	1.010
N1-H10	1.012
C2-H11	1.090
C2-H12	1.094
C3-H13	1.095
O4-H14	0.967
C7-H15	1.086
C7-H16	1.083

angle	value (degrees)
N1-C2-C3	108.6
C2-C3-O4	109.3
C2-C3-C5	111.1
O4-C3-C5	109.1
C3-C5-O6	119.9
C3-C5-C7	119.8
O6-C5-C7	120.3
C5-C7-Br8	111.4